**Enthalpies of homolysis, calculated (gas phase, 298.15 K, machine-learned potential, ±0.5 kcal/mol)**

**COC(=O)CC(N)CC(F)(F)F**

bond: radicals formed; enthalpy of homolysis (kcal/mol)
- C-F: COC(=O)CC(N)C[C](F)F + fluorine atom ([F]); 127.4
- N-H: COC(=O)CC([NH])CC(F)(F)F + hydrogen atom ([H]); 102.7
- C-H: COC(=O)CC(N)[CH]C(F)(F)F + hydrogen atom ([H]); 102.3
- C-O: methoxy radical (C[O]) + NC(C[C]=O)CC(F)(F)F; 101.3
- C-C: [CH2]C(N)CC(=O)OC + F[C](F)F; 101.2
- C-H: [CH2]OC(=O)CC(N)CC(F)(F)F + hydrogen atom ([H]); 99.7
- C-H: COC(=O)[CH]C(N)CC(F)(F)F + hydrogen atom ([H]); 95.8
- C-C: CO[C]=O + [CH2]C(N)CC(F)(F)F; 95.4
- C-H: COC(=O)C[C](N)CC(F)(F)F + hydrogen atom ([H]); 90.9
- C-O: methyl radical ([CH3]) + NC(CC([O])=O)CC(F)(F)F; 89.2
- C-N: COC(=O)C[CH]CC(F)(F)F + amino radical ([NH2]); 87.4
- C-C: COC(=O)C[CH]N + [CH2]C(F)(F)F; 85.5
- C-C: [CH2]C(=O)OC + N[CH]CC(F)(F)F; 79.4

**COC(=O)CC(N)CC(N)=O**

- N-H: COC(=O)CC(N)CC([NH])=O + hydrogen atom ([H]); 115.1
- N-H: COC(=O)CC([NH])CC(N)=O + hydrogen atom ([H]); 101.3
- C-O: methoxy radical (C[O]) + NC(=O)CC(N)C[C]=O; 101.3
- C-N: COC(=O)CC(N)C[C]=O + amino radical ([NH2]); 100.8
- C-H: [CH2]OC(=O)CC(N)CC(N)=O + hydrogen atom ([H]); 99.7
- C-H: COC(=O)CC(N)[CH]C(N)=O + hydrogen atom ([H]); 96.5
- C-C: CO[C]=O + [CH2]C(N)CC(N)=O; 95.9
- C-H: COC(=O)[CH]C(N)CC(N)=O + hydrogen atom ([H]); 95.7
- C-H: COC(=O)C[C](N)CC(N)=O + hydrogen atom ([H]); 91.1
- C-C: [CH2]C(N)CC(=O)OC + N[C]=O; 90.1
- C-O: methyl radical ([CH3]) + NC(=O)CC(N)CC([O])=O; 89.2
- C-N: COC(=O)C[CH]CC(N)=O + amino radical ([NH2]); 87.9
- C-C: COC(=O)C[CH]N + [CH2]C(N)=O; 82.0
- C-C: [CH2]C(=O)OC + N[CH]CC(N)=O; 81.0

**COC(=O)CC(N)CC1CC1**

- C-H: COC(=O)CC(N)CC1[CH]C1 + hydrogen atom ([H]); 108.8
- C-H: COC(=O)CC(N)C[C]1CC1 + hydrogen atom ([H]); 105.5
- N-H: COC(=O)CC([NH])CC1CC1 + hydrogen atom ([H]); 101.0
- C-O: methoxy radical (C[O]) + NC(C[C]=O)CC1CC1; 100.7
- C-H: [CH2]OC(=O)CC(N)CC1CC1 + hydrogen atom ([H]); 100.3
- C-C: [CH2]C(N)CC(=O)OC + [CH]1CC1; 98.7
- C-H: COC(=O)CC(N)[CH]C1CC1 + hydrogen atom ([H]); 98.6
- C-C: CO[C]=O + [CH2]C(N)CC1CC1; 95.3
- C-H: COC(=O)[CH]C(N)CC1CC1 + hydrogen atom ([H]); 95.3
- C-H: COC(=O)C[C](N)CC1CC1 + hydrogen atom ([H]); 91.4
- C-O: methyl radical ([CH3]) + NC(CC([O])=O)CC1CC1; 88.1
- C-N: COC(=O)C[CH]CC1CC1 + amino radical ([NH2]); 87.4
- C-C: [CH2]C(=O)OC + N[CH]CC1CC1; 80.0
- C-C: COC(=O)C[CH]N + [CH2]C1CC1; 79.8

**COC(=O)CC(N)CC=O**

- N-H: COC(=O)CC([NH])CC=O + hydrogen atom ([H]); 102.1
- C-O: methoxy radical (C[O]) + NC(C[C]=O)CC=O; 101.2
- C-H: [CH2]OC(=O)CC(N)CC=O + hydrogen atom ([H]); 99.8
- C-H: COC(=O)[CH]C(N)CC=O + hydrogen atom ([H]); 96.4
- C-C: CO[C]=O + [CH2]C(N)CC=O; 94.5
- C-H: COC(=O)CC(N)[CH]C=O + hydrogen atom ([H]); 91.5
- C-H: COC(=O)C[C](N)CC=O + hydrogen atom ([H]); 91.1
- C-H: COC(=O)CC(N)C[C]=O + hydrogen atom ([H]); 89.3
- C-O: methyl radical ([CH3]) + NC(CC=O)CC([O])=O; 88.1
- C-N: COC(=O)C[CH]CC=O + amino radical ([NH2]); 87.7
- C-C: [CH2]C(N)CC(=O)OC + formyl radical ([CH]=O); 84.2
- C-C: [CH2]C(=O)OC + N[CH]CC=O; 79.4
- C-C: COC(=O)C[CH]N + [CH2]C=O; 76.2

**COC(=O)CC(N)CCN**

- N-H: COC(=O)CC([NH])CCN + hydrogen atom ([H]); 100.9
- N-H: COC(=O)CC(N)CC[NH] + hydrogen atom ([H]); 100.8
- C-O: methoxy radical (C[O]) + NCCC(N)C[C]=O; 100.6
- C-H: COC(=O)CC(N)[CH]CN + hydrogen atom ([H]); 99.8
- C-H: [CH2]OC(=O)CC(N)CCN + hydrogen atom ([H]); 99.6
- C-H: COC(=O)[CH]C(N)CCN + hydrogen atom ([H]); 95.4
- C-C: CO[C]=O + [CH2]C(N)CCN; 95.1
- C-H: COC(=O)CC(N)C[CH]N + hydrogen atom ([H]); 91.3
- C-H: COC(=O)C[C](N)CCN + hydrogen atom ([H]); 91.2
- C-N: COC(=O)C[CH]CCN + amino radical ([NH2]); 87.7
- C-O: methyl radical ([CH3]) + NCCC(N)CC([O])=O; 86.8
- C-N: [CH2]CC(N)CC(=O)OC + amino radical ([NH2]); 85.0
- C-C: COC(=O)C[CH]N + [CH2]CN; 83.0
- C-C: [CH2]C(N)CC(=O)OC + [CH2]N; 82.7
- C-C: [CH2]C(=O)OC + N[CH]CCN; 80.7

**COC(=O)CC(N)CCc1ccccc1**

- C-H: COC(=O)CC(N)CCc1cc[c]cc1 + hydrogen atom ([H]); 113.0
- C-H: COC(=O)CC(N)CCc1c[c]ccc1 + hydrogen atom ([H]); 112.6
- C-H: COC(=O)CC(N)CCc1[c]cccc1 + hydrogen atom ([H]); 112.2
- C-C: [CH2]CC(N)CC(=O)OC + phenyl radical ([c]1ccccc1); 102.2
- N-H: COC(=O)CC([NH])CCc1ccccc1 + hydrogen atom ([H]); 100.9
- C-O: methoxy radical (C[O]) + NC(C[C]=O)CCc1ccccc1; 100.7
- C-H: COC(=O)CC(N)[CH]Cc1ccccc1 + hydrogen atom ([H]); 100.1
- C-H: [CH2]OC(=O)CC(N)CCc1ccccc1 + hydrogen atom ([H]); 99.4
- C-C: CO[C]=O + [CH2]C(N)CCc1ccccc1; 95.1
- C-H: COC(=O)[CH]C(N)CCc1ccccc1 + hydrogen atom ([H]); 95.0
- C-H: COC(=O)C[C](N)CCc1ccccc1 + hydrogen atom ([H]); 91.2
- C-H: COC(=O)CC(N)C[CH]c1ccccc1 + hydrogen atom ([H]); 88.5
- C-O: methyl radical ([CH3]) + NC(CCc1ccccc1)CC([O])=O; 88.2
- C-N: COC(=O)C[CH]CCc1ccccc1 + amino radical ([NH2]); 87.9
- C-C: COC(=O)C[CH]N + [CH2]Cc1ccccc1; 83.3
- C-C: [CH2]C(=O)OC + N[CH]CCc1ccccc1; 80.3
- C-C: [CH2]C(N)CC(=O)OC + benzyl radical ([CH2]c1ccccc1); 78.0

**COC(=O)CC(N)CCl**

- N-H: COC(=O)CC([NH])CCl + hydrogen atom ([H]); 102.2
- C-O: methoxy radical (C[O]) + NC(CCl)C[C]=O; 101.1
- C-H: [CH2]OC(=O)CC(N)CCl + hydrogen atom ([H]); 99.7
- C-H: COC(=O)CC(N)[CH]Cl + hydrogen atom ([H]); 98.7
- C-H: COC(=O)[CH]C(N)CCl + hydrogen atom ([H]); 96.4
- C-C: CO[C]=O + [CH2]C(N)CCl; 94.8
- C-O: methyl radical ([CH3]) + NC(CCl)CC([O])=O; 89.0
- C-H: COC(=O)C[C](N)CCl + hydrogen atom ([H]); 88.5
- C-N: COC(=O)C[CH]CCl + amino radical ([NH2]); 87.1
- C-Cl: [CH2]C(N)CC(=O)OC + chlorine atom ([Cl]); 85.9
- C-C: COC(=O)C[CH]N + [CH2]Cl; 82.5
- C-C: [CH2]C(=O)OC + N[CH]CCl; 77.9

**COC(=O)CC(N)CN(C)C**

- N-H: COC(=O)CC([NH])CN(C)C + hydrogen atom ([H]); 102.0
- C-O: methoxy radical (C[O]) + CN(C)CC(N)C[C]=O; 99.7
- C-H: [CH2]OC(=O)CC(N)CN(C)C + hydrogen atom ([H]); 99.4
- C-H: COC(=O)[CH]C(N)CN(C)C + hydrogen atom ([H]); 95.4
- C-C: CO[C]=O + [CH2]C(N)CN(C)C; 94.6
- C-H: COC(=O)CC(N)[CH]N(C)C + hydrogen atom ([H]); 92.7
- C-H: [CH2]N(C)CC(N)CC(=O)OC + hydrogen atom ([H]); 91.8
- C-H: COC(=O)C[C](N)CN(C)C + hydrogen atom ([H]); 90.2
- C-N: COC(=O)C[CH]CN(C)C + amino radical ([NH2]); 87.2
- C-O: methyl radical ([CH3]) + CN(C)CC(N)CC([O])=O; 87.0
- C-N: [CH2]C(N)CC(=O)OC + C[N]C; 80.1
- C-C: [CH2]C(=O)OC + CN(C)C[CH]N; 78.5
- C-N: C[N]CC(N)CC(=O)OC + methyl radical ([CH3]); 77.6
- C-C: COC(=O)C[CH]N + [CH2]N(C)C; 74.8